Calculated conformers (isolated molecules, atoms numbered as in the SMILES, hydrogens last, ±0.4 kJ/mol)

CC(C)COC(=N)CC(=O)O:

conformer	shape	relative energy (kJ/mol)
1	C1-C2-C4-O5 61°; C2-C4-O5-C6 -179°; C4-O5-C6-N7 0°; O5-C6-C8-C9 180°; C6-C8-C9-O10 1°; hydrogen bond N7-H···O10 2.06 Å	0.0
2	C1-C2-C4-O5 177°; C2-C4-O5-C6 -83°; C4-O5-C6-N7 -1°; O5-C6-C8-C9 -177°; C6-C8-C9-O10 -6°; hydrogen bond N7-H···O10 2.06 Å	0.9
3	C1-C2-C4-O5 -63°; C2-C4-O5-C6 -180°; C4-O5-C6-N7 0°; O5-C6-C8-C9 -179°; C6-C8-C9-O10 -1°; hydrogen bond N7-H···O10 2.06 Å	1.3
4	C1-C2-C4-O5 -59°; C2-C4-O5-C6 -81°; C4-O5-C6-N7 -5°; O5-C6-C8-C9 -75°; C6-C8-C9-O10 -11°	3.8
5	C1-C2-C4-O5 -174°; C2-C4-O5-C6 -174°; C4-O5-C6-N7 -4°; O5-C6-C8-C9 -72°; C6-C8-C9-O10 -12°	4.7

CC(C)COC(=N)CC(C)(C)C:

conformer	shape	relative energy (kJ/mol)
1	C1-C2-C4-O5 -176°; C2-C4-O5-C6 -177°; C4-O5-C6-N7 -2°; O5-C6-C8-C9 -89°; C6-C8-C9-C10 -63°	0.0
2	C1-C2-C4-O5 -61°; C2-C4-O5-C6 -180°; C4-O5-C6-N7 -1°; O5-C6-C8-C9 -89°; C6-C8-C9-C10 -62°	1.2
3	C1-C2-C4-O5 -65°; C2-C4-O5-C6 -86°; C4-O5-C6-N7 0°; O5-C6-C8-C9 -97°; C6-C8-C9-C10 55°	1.8
4	C1-C2-C4-O5 -179°; C2-C4-O5-C6 82°; C4-O5-C6-N7 0°; O5-C6-C8-C9 -92°; C6-C8-C9-C10 175°	2.9
5	C1-C2-C4-O5 -172°; C2-C4-O5-C6 -107°; C4-O5-C6-N7 3°; O5-C6-C8-C9 -87°; C6-C8-C9-C10 64°	6.4